Bond lengths and angles of CN(C)COC(=O)/C=C/C(F)F (computed, gas phase, atoms numbered as in the SMILES, hydrogens last)

| bond | length (Å) |
| --- | --- |
| C1-N2 | 1.453 |
| N2-C3 | 1.453 |
| N2-C4 | 1.410 |
| C4-O5 | 1.473 |
| O5-C6 | 1.339 |
| C6=O7 | 1.207 |
| C6-C8 | 1.485 |
| C8=C9 | 1.330 |
| C9-C10 | 1.491 |
| C10-F11 | 1.355 |
| C10-F12 | 1.361 |

| angle | value (degrees) |
| --- | --- |
| C1-N2-C3 | 112.0 |
| C1-N2-C4 | 113.7 |
| C3-N2-C4 | 114.3 |
| N2-C4-O5 | 113.5 |
| C4-O5-C6 | 116.8 |
| O5-C6-O7 | 125.2 |
| O5-C6-C8 | 110.3 |
| O7-C6-C8 | 124.5 |
| C6-C8-C9 | 119.8 |
| C8-C9-C10 | 123.3 |
| C9-C10-F11 | 111.4 |
| C9-C10-F12 | 109.4 |
| F11-C10-F12 | 107.4 |